## Electron affinities of radicals (computed, isolated molecules, 298.15 K, machine-learned potential, ±0.5 kcal/mol)

radical	anion	electron affinity (kcal/mol)
CON1CC[C](C=O)C1	CON1CC[C-](C=O)C1	40.3
CON1CCC([O])C1	CON1CCC([O-])C1	46.4